**Conformers (calculated, gas phase, atoms numbered as in the SMILES, hydrogens last, ±0.4 kJ/mol)**

C[C@@]1(NO)O[C@@H](Oc2cscn2)CCS1:

| conformer | shape | energy above the lowest (kJ/mol) |
| --- | --- | --- |
| 1 | C1-C2-N3-O4 64°; C2-N3-O4-H20 66°; O5-C6-O7-C8 -77°; C6-O7-C8-C9 -171°; hydrogen bond O4-H···N12 1.96 Å | 0.00 |
| 2 | C1-C2-N3-O4 -48°; C2-N3-O4-H20 -105°; O5-C6-O7-C8 -70°; C6-O7-C8-C9 169°; C1 on C2 equatorial; N3 on C2 axial; O7 on C6 equatorial | 3.96 |
| 3 | C1-C2-N3-O4 170°; C2-N3-O4-H20 114°; O5-C6-O7-C8 -66°; C6-O7-C8-C9 7°; C1 on C2 axial; N3 on C2 equatorial; O7 on C6 axial | 11.64 |
| 4 | C1-C2-N3-O4 -71°; C2-N3-O4-H20 122°; O5-C6-O7-C8 -68°; C6-O7-C8-C9 156°; C1 on C2 axial; N3 on C2 equatorial; O7 on C6 axial | 15.81 |
| 5 | C1-C2-N3-O4 -51°; C2-N3-O4-H20 -105°; O5-C6-O7-C8 72°; C6-O7-C8-C9 -76°; C1 on C2 equatorial; N3 on C2 axial; O7 on C6 equatorial | 18.57 |

C[C@@]1(NO)O[C@H](Oc2cscn2)CCS1:

| conformer | shape | energy above the lowest (kJ/mol) |
| --- | --- | --- |
| 1 | C1-C2-N3-O4 50°; C2-N3-O4-H20 95°; O5-C6-O7-C8 154°; C6-O7-C8-C9 179° | 0.00 |
| 2 | C1-C2-N3-O4 63°; C2-N3-O4-H20 53°; O5-C6-O7-C8 73°; C6-O7-C8-C9 173°; hydrogen bond O4-H···N12 2.27 Å | 4.32 |
| 3 | C1-C2-N3-O4 170°; C2-N3-O4-H20 -42°; O5-C6-O7-C8 70°; C6-O7-C8-C9 -160°; C1 on C2 axial; N3 on C2 equatorial; O7 on C6 equatorial; hydrogen bond O4-H···O5 2.09 Å | 6.87 |
| 4 | C1-C2-N3-O4 -52°; C2-N3-O4-H20 -109°; O5-C6-O7-C8 66°; C6-O7-C8-C9 -155° | 9.19 |
| 5 | C1-C2-N3-O4 60°; C2-N3-O4-H20 -122°; O5-C6-O7-C8 160°; C6-O7-C8-C9 179° | 11.66 |

CCO[C@@H]1C[C@H]2C[C@@H](OCC)[C@]21C(=O)Nc1ccccc1:

| conformer | shape | energy above the lowest (kJ/mol) |
| --- | --- | --- |
| 1 | C1-C2-O3-C4 77°; C2-O3-C4-C5 -174°; C7-C8-O9-C10 -174°; C8-O9-C10-C11 -175°; C8-C12-C13-O14 -18°; hydrogen bond N15-H···O3 1.90 Å | 0.00 |
| 2 | C1-C2-O3-C4 -180°; C2-O3-C4-C5 -74°; C7-C8-O9-C10 168°; C8-O9-C10-C11 65°; C8-C12-C13-O14 -40°; hydrogen bond N15-H···O3 1.82 Å | 0.96 |
| 3 | C1-C2-O3-C4 70°; C2-O3-C4-C5 -97°; C7-C8-O9-C10 174°; C8-O9-C10-C11 179°; C8-C12-C13-O14 -41°; hydrogen bond N15-H···O3 1.83 Å | 3.46 |
| 4 | C1-C2-O3-C4 -82°; C2-O3-C4-C5 -94°; C7-C8-O9-C10 168°; C8-O9-C10-C11 66°; C8-C12-C13-O14 -39°; hydrogen bond N15-H···O3 1.83 Å | 6.58 |
| 5 | C1-C2-O3-C4 -83°; C2-O3-C4-C5 -87°; C7-C8-O9-C10 -163°; C8-O9-C10-C11 -67°; C8-C12-C13-O14 -39°; hydrogen bond N15-H···O3 1.82 Å | 7.09 |

CCO[C@H]1C[C@@H]2C[C@@H](OCC)[C@@]21C(=O)Nc1ccccc1:

| conformer | shape | energy above the lowest (kJ/mol) |
| --- | --- | --- |
| 1 | C1-C2-O3-C4 69°; C2-O3-C4-C5 160°; C7-C8-O9-C10 -78°; C8-O9-C10-C11 -179°; C8-C12-C13-O14 164°; hydrogen bond N15-H···O9 1.95 Å | 0.00 |
| 2 | C1-C2-O3-C4 -80°; C2-O3-C4-C5 -179°; C7-C8-O9-C10 -77°; C8-O9-C10-C11 -179°; C8-C12-C13-O14 160°; hydrogen bond N15-H···O9 1.97 Å | 1.36 |
| 3 | C1-C2-O3-C4 -86°; C2-O3-C4-C5 178°; C7-C8-O9-C10 -73°; C8-O9-C10-C11 -179°; C8-C12-C13-O14 146°; hydrogen bond N15-H···O9 1.94 Å | 2.00 |
| 4 | C1-C2-O3-C4 -179°; C2-O3-C4-C5 72°; C7-C8-O9-C10 -78°; C8-O9-C10-C11 -84°; C8-C12-C13-O14 155°; hydrogen bond N15-H···O9 2.06 Å | 6.83 |
| 5 | C1-C2-O3-C4 81°; C2-O3-C4-C5 80°; C7-C8-O9-C10 -71°; C8-O9-C10-C11 179°; C8-C12-C13-O14 104° | 10.62 |

COCCC(=S)OCS(C)(=O)=O:

| conformer | shape | energy above the lowest (kJ/mol) |
| --- | --- | --- |
| 1 | C1-O2-C3-C4 -173°; O2-C3-C4-C5 56°; C3-C4-C5-S6 -128°; C4-C5-O7-C8 -170°; C5-O7-C8-S9 101° | 0.00 |
| 2 | C1-O2-C3-C4 -70°; O2-C3-C4-C5 -53°; C3-C4-C5-S6 112°; C4-C5-O7-C8 172°; C5-O7-C8-S9 -105° | 5.09 |
| 3 | C1-O2-C3-C4 -176°; O2-C3-C4-C5 59°; C3-C4-C5-S6 76°; C4-C5-O7-C8 171°; C5-O7-C8-S9 -159° | 8.35 |
| 4 | C1-O2-C3-C4 180°; O2-C3-C4-C5 -59°; C3-C4-C5-S6 127°; C4-C5-O7-C8 179°; C5-O7-C8-S9 104° | 12.86 |

N[C@@H]1CO[C@@H](Cl)C1:

| conformer | shape | energy above the lowest (kJ/mol) |
| --- | --- | --- |
| 1 | H8-N1-C2-C3 -172° | 0.00 |
| 2 | H8-N1-C2-C3 52° | 0.15 |
| 3 | H8-N1-C2-C3 173° | 1.33 |

15
N[C@@H]1CO[C@@H](Cl)C1 conformer 1, 0.00 kJ/mol
N -1.72 -0.54 0.97
C -0.43 -0.55 0.30
C 0.65 0.08 1.19
O 1.52 0.83 0.33
C 1.20 0.58 -0.98
Cl 2.13 -0.86 -1.63
C -0.28 0.26 -1.00
H -2.40 -1.06 0.44
H -2.07 0.41 1.05
H -0.17 -1.59 0.10
H 1.24 -0.67 1.73
H 0.21 0.77 1.91
H 1.52 1.41 -1.60
H -0.83 1.20 -0.91
H -0.60 -0.27 -1.89

15
N[C@@H]1CO[C@@H](Cl)C1 conformer 2, 0.15 kJ/mol
N -0.12 1.52 -1.23
C -0.65 0.39 -0.48
C -0.55 0.52 1.04
O 0.77 0.04 1.34
C 0.95 -1.09 0.57
Cl 0.27 -2.55 1.43
C 0.21 -0.86 -0.75
H 0.82 1.72 -0.92
H -0.67 2.35 -1.06
H -1.68 0.23 -0.79
H -0.62 1.54 1.39
H -1.28 -0.11 1.55
H 2.01 -1.30 0.49
H 0.92 -0.65 -1.55
H -0.38 -1.73 -1.03

15
N[C@@H]1CO[C@@H](Cl)C1 conformer 3, 1.33 kJ/mol
N -1.07 0.36 -1.61
C -0.87 0.26 -0.17
C 0.13 1.32 0.27
O 1.40 0.69 0.07
C 1.27 -0.60 0.57
Cl 1.65 -0.64 2.35
C -0.18 -1.03 0.33
H -1.64 -0.41 -1.94
H -0.18 0.29 -2.08
H -1.83 0.40 0.32
H 0.11 2.21 -0.35
H 0.01 1.58 1.32
H 2.04 -1.22 0.12
H -0.22 -1.81 -0.44
H -0.62 -1.42 1.24